**Bond dissociation enthalpies, calculated (isolated molecules, 298.15 K, some bonds left out, from a machine-learned potential, ±0.4 kcal/mol)**

NNc1ncon1

| bond | radicals formed | bond dissociation enthalpy (kcal/mol) |
| --- | --- | --- |
| N-N | amino radical ([NH2]) + [NH]c1ncon1 | 62.0 |
| N-H | N[N]c1ncon1 + hydrogen atom ([H]) | 78.5 |
| N-H | [NH]Nc1ncon1 + hydrogen atom ([H]) | 83.8 |
| C-N | [NH]N + [c]1ncon1 | 95.3 |
| C-H | NNc1n[c]on1 + hydrogen atom ([H]) | 118.4 |

NNc1nn[nH]n1

| bond | radicals formed | bond dissociation enthalpy (kcal/mol) |
| --- | --- | --- |
| N-N | amino radical ([NH2]) + [NH]c1nn[nH]n1 | 59.7 |
| N-H | N[N]c1nn[nH]n1 + hydrogen atom ([H]) | 77.0 |
| N-H | [NH]Nc1nn[nH]n1 + hydrogen atom ([H]) | 82.9 |
| N-H | NNC1=N[N]N=N1 + hydrogen atom ([H]) | 94.1 |
| C-N | [NH]N + [c]1nn[nH]n1 | 95.4 |

NNc1nnc(O)o1

| bond | radicals formed | bond dissociation enthalpy (kcal/mol) |
| --- | --- | --- |
| N-N | amino radical ([NH2]) + [NH]c1nnc(O)o1 | 51.0 |
| O-H | NNc1nnc([O])o1 + hydrogen atom ([H]) | 73.0 |
| N-H | N[N]c1nnc(O)o1 + hydrogen atom ([H]) | 74.6 |
| N-H | [NH]Nc1nnc(O)o1 + hydrogen atom ([H]) | 84.6 |
| C-N | [NH]N + Oc1nn[c]o1 | 96.1 |
| C-O | NNc1nn[c]o1 + hydroxyl radical ([OH]) | 121.7 |

NNc1nnc[nH]1

| bond | radicals formed | bond dissociation enthalpy (kcal/mol) |
| --- | --- | --- |
| N-N | amino radical ([NH2]) + [NH]c1nnc[nH]1 | 52.2 |
| N-H | N[N]c1nnc[nH]1 + hydrogen atom ([H]) | 73.1 |
| N-H | [NH]Nc1nnc[nH]1 + hydrogen atom ([H]) | 80.6 |
| C-N | [NH]N + [c]1nnc[nH]1 | 92.6 |
| C-H | NNc1nn[c][nH]1 + hydrogen atom ([H]) | 118.1 |

NNc1nnccc1S

| bond | radicals formed | bond dissociation enthalpy (kcal/mol) |
| --- | --- | --- |
| N-N | amino radical ([NH2]) + [NH]c1nnccc1S | 56.3 |
| N-H | N[N]c1nnccc1S + hydrogen atom ([H]) | 72.8 |
| S-H | NNc1nnccc1[S] + hydrogen atom ([H]) | 79.2 |
| N-H | [NH]Nc1nnccc1S + hydrogen atom ([H]) | 83.0 |
| C-N | [NH]N + Sc1[c]nncc1 | 86.9 |
| C-S | NNc1[c]ccnn1 + sulfanyl radical ([SH]) | 87.3 |
| C-H | NNc1nn[c]cc1S + hydrogen atom ([H]) | 109.6 |
| C-H | NNc1nnc[c]c1S + hydrogen atom ([H]) | 112.5 |

NNc1nnn(C=O)n1

| bond | radicals formed | bond dissociation enthalpy (kcal/mol) |
| --- | --- | --- |
| N-N | amino radical ([NH2]) + [NH]c1nnn(C=O)n1 | 61.9 |
| N-H | N[N]c1nnn(C=O)n1 + hydrogen atom ([H]) | 78.4 |
| C-N | NNC1=N[N]N=N1 + formyl radical ([CH]=O) | 79.1 |
| N-H | [NH]Nc1nnn(C=O)n1 + hydrogen atom ([H]) | 83.8 |
| C-N | [NH]N + O=Cn1n[c]nn1 | 97.7 |
| C-H | NNc1nnn([C]=O)n1 + hydrogen atom ([H]) | 98.2 |

NNc1nnns1

| bond | radicals formed | bond dissociation enthalpy (kcal/mol) |
| --- | --- | --- |
| N-N | amino radical ([NH2]) + [NH]c1nnns1 | 60.8 |
| N-H | N[N]c1nnns1 + hydrogen atom ([H]) | 75.8 |
| N-H | [NH]Nc1nnns1 + hydrogen atom ([H]) | 82.9 |
| C-N | [NH]N + [c]1nnns1 | 91.3 |

NNc1nnon1

| bond | radicals formed | bond dissociation enthalpy (kcal/mol) |
| --- | --- | --- |
| N-H | N[N]c1nnon1 + hydrogen atom ([H]) | 77.4 |
| N-H | [NH]Nc1nnon1 + hydrogen atom ([H]) | 84.6 |
| C-N | [NH]N + [c]1nnon1 | 97.3 |